Enthalpies of homolysis, computed (isolated molecules, 298.15 K, ±0.5 kcal/mol)

**COC(=O)c1cscc1CN**

bond: radicals formed; enthalpy of homolysis (kcal/mol)
C-N: [CH2]c1cscc1C(=O)OC + amino radical ([NH2]); 75.5
C-H: COC(=O)c1cscc1[CH]N + hydrogen atom ([H]); 81.8
C-O: methyl radical ([CH3]) + NCc1cscc1C([O])=O; 88.5
C-H: [CH2]OC(=O)c1cscc1CN + hydrogen atom ([H]); 99.2
N-H: COC(=O)c1cscc1C[NH] + hydrogen atom ([H]); 100.0
C-O: methoxy radical (C[O]) + NCc1cscc1[C]=O; 100.4
C-C: COC(=O)c1[c]csc1 + [CH2]N; 100.5
C-C: CO[C]=O + NCc1[c]csc1; 111.6
C-H: COC(=O)c1cs[c]c1CN + hydrogen atom ([H]); 118.1
C-H: COC(=O)c1[c]scc1CN + hydrogen atom ([H]); 118.4

**COC(=O)c1cscc1Cc1ccccc1**

C-H: COC(=O)c1cscc1[CH]c1ccccc1 + hydrogen atom ([H]); 84.0
C-O: methyl radical ([CH3]) + [O]C(=O)c1cscc1Cc1ccccc1; 87.7
C-C: [CH2]c1cscc1C(=O)OC + phenyl radical ([c]1ccccc1); 92.3
C-C: COC(=O)c1[c]csc1 + benzyl radical ([CH2]c1ccccc1); 95.4
C-H: [CH2]OC(=O)c1cscc1Cc1ccccc1 + hydrogen atom ([H]); 99.1
C-O: methoxy radical (C[O]) + O=[C]c1cscc1Cc1ccccc1; 99.8
C-C: CO[C]=O + [c]1cscc1Cc1ccccc1; 110.9
C-H: COC(=O)c1cscc1Cc1c[c]ccc1 + hydrogen atom ([H]); 112.5
C-H: COC(=O)c1cscc1Cc1[c]cccc1 + hydrogen atom ([H]); 112.8
C-H: COC(=O)c1cscc1Cc1cc[c]cc1 + hydrogen atom ([H]); 112.9
C-H: COC(=O)c1[c]scc1Cc1ccccc1 + hydrogen atom ([H]); 118.2
C-H: COC(=O)c1cs[c]c1Cc1ccccc1 + hydrogen atom ([H]); 118.5

**COC(=O)c1cscc1Cl**

C-O: methyl radical ([CH3]) + [O]C(=O)c1cscc1Cl; 87.5
C-Cl: COC(=O)c1[c]csc1 + chlorine atom ([Cl]); 95.8
C-O: methoxy radical (C[O]) + O=[C]c1cscc1Cl; 99.3
C-H: [CH2]OC(=O)c1cscc1Cl + hydrogen atom ([H]); 99.3
C-C: CO[C]=O + Clc1[c]csc1; 108.9
C-H: COC(=O)c1[c]scc1Cl + hydrogen atom ([H]); 118.6
C-H: COC(=O)c1cs[c]c1Cl + hydrogen atom ([H]); 119.7

**COC(=O)c1cscc1N**

C-O: methyl radical ([CH3]) + Nc1cscc1C([O])=O; 89.3
N-H: COC(=O)c1cscc1[NH] + hydrogen atom ([H]); 91.1
C-H: [CH2]OC(=O)c1cscc1N + hydrogen atom ([H]); 99.2
C-O: methoxy radical (C[O]) + Nc1cscc1[C]=O; 100.7
C-N: COC(=O)c1[c]csc1 + amino radical ([NH2]); 108.5
C-C: CO[C]=O + Nc1[c]csc1; 113.9
C-H: COC(=O)c1[c]scc1N + hydrogen atom ([H]); 118.6
C-H: COC(=O)c1cs[c]c1N + hydrogen atom ([H]); 119.1

**COC(=O)c1cscc1NC(C)=O**

C-N: COC(=O)c1cscc1[NH] + acetyl radical (C[C]=O); 87.0
C-C: COC(=O)c1cscc1N[C]=O + methyl radical ([CH3]); 89.5
C-O: methyl radical ([CH3]) + CC(=O)Nc1cscc1C([O])=O; 90.5
C-H: [CH2]C(=O)Nc1cscc1C(=O)OC + hydrogen atom ([H]); 97.7
C-H: [CH2]OC(=O)c1cscc1NC(C)=O + hydrogen atom ([H]); 99.5
C-O: methoxy radical (C[O]) + CC(=O)Nc1cscc1[C]=O; 101.7
N-H: COC(=O)c1cscc1[N]C(C)=O + hydrogen atom ([H]); 103.1
C-C: CO[C]=O + CC(=O)Nc1[c]csc1; 115.3
C-N: COC(=O)c1[c]csc1 + CC([NH])=O; 117.9
C-H: COC(=O)c1cs[c]c1NC(C)=O + hydrogen atom ([H]); 118.6
C-H: COC(=O)c1[c]scc1NC(C)=O + hydrogen atom ([H]); 118.8

**COC(=O)c1cscc1O**

C-O: methyl radical ([CH3]) + [O]C(=O)c1cscc1O; 91.6
O-H: COC(=O)c1cscc1[O] + hydrogen atom ([H]); 91.8
C-H: [CH2]OC(=O)c1cscc1O + hydrogen atom ([H]); 99.7
C-O: methoxy radical (C[O]) + O=[C]c1cscc1O; 102.6
C-C: CO[C]=O + Oc1[c]csc1; 116.6
C-O: COC(=O)c1[c]csc1 + hydroxyl radical ([OH]); 117.6
C-H: COC(=O)c1[c]scc1O + hydrogen atom ([H]); 118.6
C-H: COC(=O)c1cs[c]c1O + hydrogen atom ([H]); 120.2

**COC(=O)c1cscc1S**

S-H: COC(=O)c1cscc1[S] + hydrogen atom ([H]); 83.6
C-O: methyl radical ([CH3]) + [O]C(=O)c1cscc1S; 89.2
C-S: COC(=O)c1[c]csc1 + sulfanyl radical ([SH]); 91.6
C-H: [CH2]OC(=O)c1cscc1S + hydrogen atom ([H]); 99.5
C-O: methoxy radical (C[O]) + O=[C]c1cscc1S; 100.6
C-C: CO[C]=O + Sc1[c]csc1; 111.9
C-H: COC(=O)c1[c]scc1S + hydrogen atom ([H]); 118.5
C-H: COC(=O)c1cs[c]c1S + hydrogen atom ([H]); 119.0

**COC(=O)c1cscc1SC**

C-S: COC(=O)c1cscc1[S] + methyl radical ([CH3]); 68.2
C-O: methyl radical ([CH3]) + CSc1cscc1C([O])=O; 83.2
C-S: COC(=O)c1[c]csc1 + C[S]; 87.9
C-H: [CH2]Sc1cscc1C(=O)OC + hydrogen atom ([H]); 96.2
C-H: [CH2]OC(=O)c1cscc1SC + hydrogen atom ([H]); 99.2
C-O: methoxy radical (C[O]) + CSc1cscc1[C]=O; 99.5
C-C: CO[C]=O + CSc1[c]csc1; 109.4
C-H: COC(=O)c1[c]scc1SC + hydrogen atom ([H]); 117.8
C-H: COC(=O)c1cs[c]c1SC + hydrogen atom ([H]); 118.8